## Enthalpies of isomers of C11H15F (computed, isolated molecules, 298.15 K, machine-learned potential, ±2 kJ/mol)

isomer	relative enthalpy (kJ/mol)
Cc1ccc(C(C)(C)C)c(F)c1	0.0
Cc1ccc(F)cc1C(C)(C)C	20.5